Calculated reaction enthalpies from bond strengths (isolated molecules, 298.15 K, bond dissociation enthalpies in kcal/mol, from a machine-learned potential, ±0.5 kcal/mol)

C#CC1CCCCC1O + OO -> C#CC1CC(O)CCC1O + O
Broken: C-H in C#CC1CCCCC1O 99.2, O-O in OO 50.1
Formed: C-O in C#CC1CC(O)CCC1O 95.8, H-O in O 118.6
ΔH = 149.3 - 214.4 = -65.1 kcal/mol